Proton affinities, calculated (gas phase, 298.15 K, ±0.5 kcal/mol)

C#CC1CCCC(N)N1:

ion formed	atom	proton affinity (kcal/mol)
C#CC1CCCC(N)[NH2+]1	N	229.4
C#CC1CCCC([NH3+])N1	N	222.2

C#CC1CCCC(NC(C)=O)N1:

ion formed	atom	proton affinity (kcal/mol)
C#CC1CCCC(NC(C)=O)[NH2+]1	N	231.9
C#CC1CCCC(NC(C)=[OH+])N1	O	225.7